# Geometry of CS(=O)(=O)[C@H]1CCC(=O)[C@H](C(F)(F)F)C1, C8H11F3O3S (calculated, isolated molecules, Å, at the energy minimum)

Rotational constants (GHz): 0.964, 0.374, 0.316

26
CS(=O)(=O)[C@H]1CCC(=O)[C@H](C(F)(F)F)C1 C8H11F3O3S
C -2.6206 -1.7224 0.0765
S -1.7780 -0.5401 -0.9310
O -2.0934 -0.8280 -2.2997
O -2.0567 0.7660 -0.3970
C -0.0385 -0.9207 -0.6986
C 0.7924 -0.2064 -1.7669
C 0.9550 1.2914 -1.4880
C 1.5034 1.5100 -0.1004
O 2.5285 2.1081 0.1200
C 0.6585 0.8699 0.9956
C 1.2329 1.0752 2.3784
F 2.4345 0.5115 2.5223
F 0.4283 0.5085 3.2986
F 1.3353 2.3621 2.6929
C 0.4669 -0.6289 0.7133
H -3.6776 -1.5354 -0.0998
H -2.3838 -1.5581 1.1233
H -2.3586 -2.7261 -0.2455
H 0.0048 -1.9965 -0.8823
H 0.3480 -0.3651 -2.7474
H 1.7772 -0.6780 -1.7725
H -0.0155 1.7867 -1.5580
H 1.6378 1.7460 -2.2011
H -0.3180 1.3576 0.9807
H 1.4310 -1.1305 0.8201
H -0.1935 -1.0568 1.4664